Calculated tautomers (isolated molecules, 298.15 K, machine-learned potential, ±0.4 kcal/mol):

| tautomer A | tautomer B | ΔH (A to B) (kcal/mol) | ΔG (A to B) (kcal/mol) | B at equilibrium (%) |
| --- | --- | --- | --- | --- |
| CCCSCC(N)=O | CCCSCC(=N)O | 12.1 | 12.4 | <1 |
| CCCSCC(N)=O | CCCSC=C(N)O | 19.6 | 20.0 | <1 |